## Reaction enthalpies from bond strengths (calculated, gas phase, 298.15 K, bond dissociation enthalpies in kJ/mol, from a machine-learned potential, ±2 kJ/mol)

CP(CN)c1ccoc1 + Cl (hydrogen chloride) → Clc1ccoc1 + CPCN: ΔH 69.9 kJ/mol
  broken: C-P in CP(CN)c1ccoc1 398.0, Cl-H in Cl (hydrogen chloride) 431.1
  formed: C-Cl in Clc1ccoc1 421.1, P-H in CPCN 338.1